Calculated reaction energies (gas phase, 298.15 K, ±2 to 4 kJ/mol):

reaction: type, ΔH (kJ/mol)
- NCc1nnn(C(CO)C(O)(F)F)n1 = C=C(n1nnc(CN)n1)C(O)(F)F + O (water): loss of water, 42
- NCc1nnn(C(CO)C(O)(F)F)n1 + ClCl (chlorine) = NCc1nnn(C(C(O)Cl)C(O)(F)F)n1 + Cl (hydrogen chloride): chlorination of a saturated carbon, -129
- C#Cc1ccc2ccc(O)cc2n1 + ClCl (chlorine) = C#Cc1ccc2cc(Cl)c(O)cc2n1 + Cl (hydrogen chloride): chlorination of the aromatic ring, -122
- C#Cc1ccc2ccc(O)cc2n1 + [H][H] (hydrogen) = C=Cc1ccc2ccc(O)cc2n1: hydrogenation of the C#C bond to C=C, -183
- C#CC(N)C(=O)OCOC(C)=O + O (water) = C#CC(N)C(=O)O + CC(=O)OCO: hydrolysis of the C(=O)-O bond, -5
- C#CC(N)C(=O)OCOC(C)=O + ClCl (chlorine) = C#CC(N)C(=O)OCOC(=O)CCl + Cl (hydrogen chloride): chlorination of a saturated carbon, -92
- CC1CCCC(N(C)C)O1 + ClCl (chlorine) = CN(C)C1CCCC(CCl)O1 + Cl (hydrogen chloride): chlorination of a saturated carbon, -117
- CC1CCCC(N(C)C)O1 + ClCl (chlorine) = CC1CC(Cl)CC(N(C)C)O1 + Cl (hydrogen chloride): chlorination of a saturated carbon, -133
- COC(Cl)CNC(C)=O + ClCl (chlorine) = COC(Cl)(Cl)CNC(C)=O + Cl (hydrogen chloride): chlorination of a saturated carbon, -117
- COC(Cl)CNC(C)=O + C (methane) = CC (ethane) + COC(Cl)CNC=O: exchange of groups with methane, 38
- C=CCCCN + O (water) = NCCCCCO: addition of water to the C=C bond, -40
- C=CCCCN + Br (hydrogen bromide) = NCCCCCBr: addition of hydrogen bromide to the C=C bond, -70
- NCC(N)C(=O)NCBr + N (ammonia) = NCNC(=O)C(N)CN + Br (hydrogen bromide): exchange of bromine for amino, 15
- NCC(N)C(=O)NCBr + Cl (hydrogen chloride) = NCC(N)C(=O)NCCl + Br (hydrogen bromide): exchange of bromine for chlorine, 7
- c1ccc2c(c1)CCCC(Oc1cocn1)O2 + ClCl (chlorine) = Clc1ccc2c(c1)CCCC(Oc1cocn1)O2 + Cl (hydrogen chloride): chlorination of the aromatic ring, -123
- c1ccc2c(c1)CCCC(Oc1cocn1)O2 + O[N+](=O)[O-] (nitric acid) = O=[N+]([O-])c1cccc2c1CCCC(Oc1cocn1)O2 + O (water): nitration of the aromatic ring with nitric acid, -109